Distorted molecules: computed positions (Å) and forces (eV/Å, ±0.009); atoms in the order of the SMILES, hydrogens last

C=C(/C=C/C(=O)OC)C1CC1

Energy above the relaxed shape: 0.581 eV

atom,x (Å),y (Å),z (Å),Fx (eV/Å),Fy (eV/Å),Fz (eV/Å)
C1,1.150,-1.198,-2.437,1.813,-1.928,-3.245
C2,0.509,-0.468,-1.595,-0.818,1.596,3.510
C3,1.006,-0.426,-0.187,-2.410,1.558,-0.093
C4,0.344,0.250,0.801,3.101,-2.013,0.738
C5,0.979,0.166,2.207,-3.056,2.291,-1.709
O6,1.990,-0.360,2.499,1.402,-0.969,0.685
O7,0.193,0.921,3.063,0.341,-0.846,-1.331
C8,0.648,0.935,4.385,1.996,0.126,-0.547
C9,-0.692,0.332,-1.906,0.346,0.111,0.581
C10,-1.590,-0.013,-2.995,-0.489,-1.448,-2.455
C11,-2.061,-0.206,-1.614,-1.066,-1.515,1.561
H12,0.843,-1.214,-3.491,0.158,-0.165,0.462
H13,2.051,-1.770,-2.188,-0.471,0.264,0.043
H14,1.905,-0.928,0.042,0.850,-0.561,0.266
H15,-0.537,0.793,0.663,-1.143,0.640,-0.110
H16,0.699,-0.044,4.772,0.058,-1.232,0.478
H17,-0.029,1.492,4.935,-1.194,1.171,0.987
H18,1.665,1.360,4.435,-0.447,-0.040,0.080
H19,-0.603,1.371,-1.710,0.259,0.796,0.176
H20,-2.044,0.735,-3.623,0.038,0.341,0.173
H21,-1.372,-0.925,-3.595,-0.119,0.709,0.672
H22,-2.120,-1.255,-1.214,0.193,1.153,-0.590
H23,-2.862,0.416,-1.190,0.656,-0.039,-0.333

CCC(=O)OC(=O)CF

Energy above the relaxed shape: 0.373 eV

atom,x (Å),y (Å),z (Å),Fx (eV/Å),Fy (eV/Å),Fz (eV/Å)
C1,-0.647,-1.240,2.248,2.998,-0.937,1.172
C2,0.424,-0.469,1.499,0.213,-1.408,-0.069
C3,0.169,-0.428,0.058,0.205,0.472,-2.165
O4,-0.746,-0.892,-0.563,-0.071,-0.096,0.438
O5,1.198,0.232,-0.637,-0.449,-0.246,0.281
C6,0.922,0.616,-1.969,-1.879,0.451,4.027
O7,1.687,0.408,-2.800,2.337,-0.733,-2.885
C8,-0.327,1.420,-2.134,0.458,1.652,-1.591
F9,-0.843,1.988,-1.016,0.202,0.075,0.665
H10,-0.367,-1.236,3.330,-0.416,-0.116,-0.816
H11,-0.676,-2.264,1.889,-0.181,-0.046,0.079
H12,-1.548,-0.778,2.113,-2.446,0.990,-0.249
H13,0.495,0.524,1.817,0.106,1.591,0.602
H14,1.426,-0.887,1.601,-0.024,-0.101,0.208
H15,-0.070,2.225,-2.881,-0.233,-0.674,0.835
H16,-1.075,0.818,-2.567,-0.819,-0.874,-0.533

ClC/C=C/[C@H]1C[C@H]1c1cccs1

Energy above the relaxed shape: 0.301 eV

atom,x (Å),y (Å),z (Å),Fx (eV/Å),Fy (eV/Å),Fz (eV/Å)
Cl1,-0.980,-0.600,4.072,0.429,-0.273,-0.350
C2,0.438,-1.268,3.106,0.223,1.381,1.147
C3,1.022,-0.192,2.251,0.155,0.062,2.915
C4,0.998,-0.321,0.965,-0.293,0.391,-3.559
C5,1.541,0.717,0.032,0.276,1.312,0.699
C6,2.045,0.410,-1.345,-0.488,-1.324,-0.077
C7,0.770,1.204,-1.214,-0.331,-1.236,0.379
C8,-0.568,0.609,-1.538,0.319,-0.360,0.124
C9,-1.701,0.528,-0.747,0.932,0.380,-0.263
C10,-2.777,-0.118,-1.400,-0.359,0.421,0.147
C11,-2.468,-0.484,-2.665,-0.370,-1.377,-1.473
S12,-0.832,-0.184,-3.067,-0.105,0.583,0.540
H13,1.145,-1.600,3.865,-0.127,-0.088,-0.054
H14,0.072,-2.083,2.539,-0.374,-0.712,-0.493
H15,1.486,0.671,2.767,-0.324,-0.595,-0.416
H16,0.453,-1.168,0.511,0.486,0.433,0.205
H17,2.065,1.570,0.538,-0.515,-1.043,-0.351
H18,2.939,0.892,-1.692,0.137,0.159,-0.085
H19,1.947,-0.653,-1.632,0.044,0.773,0.018
H20,0.872,2.240,-1.437,0.004,0.649,0.020
H21,-1.719,0.949,0.251,-0.096,-0.119,-0.082
H22,-3.762,-0.236,-0.986,-0.082,-0.077,0.145
H23,-3.079,-1.047,-3.407,0.459,0.662,0.867

COCCC(=O)OCc1ccc(F)cc1

Energy above the relaxed shape: 11.831 eV

atom,x (Å),y (Å),z (Å),Fx (eV/Å),Fy (eV/Å),Fz (eV/Å)
C1,-1.547,-2.154,4.222,-5.942,-8.314,-3.779
O2,-1.175,-2.062,2.862,3.552,-1.464,-0.273
C3,0.232,-1.643,2.909,0.201,2.869,-0.850
C4,0.849,-1.424,1.275,-20.059,-7.627,4.033
C5,-0.173,-0.440,0.762,2.179,0.998,-1.095
O6,-0.556,0.656,1.206,0.650,-3.166,-0.838
O7,-0.325,-0.871,-0.513,-2.201,1.187,1.878
C8,-1.201,0.052,-1.198,11.884,-7.903,-12.038
C9,-0.145,0.894,-1.971,-3.272,2.766,1.488
C10,0.007,2.269,-1.617,2.896,-5.212,-7.251
C11,0.929,2.929,-2.277,3.200,8.262,1.255
C12,1.533,2.637,-3.490,3.269,0.342,0.484
F13,2.618,3.361,-3.989,-1.809,0.277,0.638
C14,1.463,1.383,-3.927,-5.782,0.919,10.536
C15,0.446,0.607,-3.112,1.308,-5.005,-5.793
H16,-1.172,-2.773,4.999,1.428,-0.930,-0.131
H17,-1.589,-1.264,4.418,-0.635,9.511,3.611
H18,-2.765,-2.546,4.091,3.266,1.099,0.708
H19,0.190,-0.546,3.446,0.489,-2.471,-1.330
H20,0.880,-2.308,3.526,-0.599,0.202,-0.634
H21,1.658,-1.243,1.337,18.446,5.535,1.412
H22,0.877,-2.553,0.955,-0.960,2.375,-0.343
H23,-1.872,0.392,-0.741,-9.434,5.419,6.954
H24,-1.520,-0.692,-2.054,-0.387,1.625,1.611
H25,-0.298,2.391,-0.776,-3.629,3.037,9.745
H26,1.339,4.079,-1.724,-1.359,-3.488,-1.947
H27,1.508,1.011,-4.747,1.998,-4.065,-9.880
H28,0.090,-0.511,-3.693,1.300,3.219,1.831

C[C@H](CP(C)C)OC(=O)CC(=O)O

Energy above the relaxed shape: 2.358 eV

atom,x (Å),y (Å),z (Å),Fx (eV/Å),Fy (eV/Å),Fz (eV/Å)
C1,3.019,-0.087,0.046,-2.742,1.682,-6.408
C2,1.467,-0.162,-0.167,2.512,2.819,-1.952
C3,0.932,1.179,-0.793,-1.171,-4.695,-3.226
P4,-0.913,1.168,-0.916,-0.111,0.326,0.926
C5,-1.073,2.800,-1.711,-1.788,-1.988,-4.249
C6,-1.210,0.053,-2.309,0.749,1.958,-2.511
O7,0.939,-0.251,1.070,-3.003,-1.329,3.753
C8,-0.159,-1.082,1.275,2.720,-1.347,-3.849
O9,-0.485,-1.840,0.317,-0.343,1.761,3.304
C10,-0.623,-1.038,2.684,-1.502,1.172,-0.536
C11,-1.371,-2.254,3.145,-1.030,-1.876,5.962
O12,-1.552,-2.465,4.406,1.026,1.366,-4.852
O13,-1.889,-3.146,2.323,0.607,1.009,-2.906
H14,3.407,-0.931,0.360,1.683,-4.147,1.989
H15,3.495,0.063,-1.022,-0.855,-0.017,1.979
H16,3.229,0.716,0.619,0.851,2.488,1.938
H17,1.194,-0.943,-0.802,-0.345,-1.511,-0.755
H18,1.292,1.301,-1.838,0.196,0.055,0.730
H19,1.205,1.908,-0.188,1.335,3.683,2.584
H20,-2.164,2.946,-2.010,1.187,-0.345,0.339
H21,-0.895,3.579,-1.078,1.068,2.042,1.569
H22,-0.506,2.823,-2.740,-0.680,0.268,2.055
H23,-0.537,0.404,-3.238,-1.431,-1.102,1.840
H24,-2.263,0.097,-2.602,0.103,0.441,-0.084
H25,-1.096,-0.960,-2.050,0.784,-1.242,0.322
H26,0.156,-0.719,3.396,-0.460,-0.303,-0.509
H27,-1.417,-0.220,2.627,0.876,-0.704,0.397
H28,-1.671,-2.888,1.340,-0.235,-0.466,2.148

N=C/C=C\C1CCC1

Energy above the relaxed shape: 0.276 eV

atom,x (Å),y (Å),z (Å),Fx (eV/Å),Fy (eV/Å),Fz (eV/Å)
N1,2.050,-3.154,-1.271,-1.781,-0.186,-0.615
C2,1.472,-2.098,-0.843,1.060,0.894,0.363
C3,0.063,-1.847,-1.059,-0.635,0.295,0.564
C4,-0.645,-0.784,-0.599,0.413,-1.392,-0.824
C5,-0.126,0.344,0.151,1.107,0.637,0.865
C6,-0.464,1.754,-0.363,0.223,0.800,-0.019
C7,-0.662,2.211,1.109,-1.836,0.298,-0.936
C8,-0.863,0.754,1.467,1.099,-1.371,1.819
H9,3.023,-3.121,-1.132,1.451,0.038,0.495
H10,2.064,-1.305,-0.325,-0.462,-0.460,-0.333
H11,-0.450,-2.630,-1.584,-0.161,-0.206,-0.242
H12,-1.704,-0.765,-0.838,-0.028,0.067,0.041
H13,0.983,0.267,0.325,-1.137,0.073,-0.040
H14,-1.431,1.742,-0.848,-0.140,0.006,-0.347
H15,0.281,2.280,-0.988,-0.437,-0.303,0.280
H16,0.219,2.597,1.493,1.746,0.673,0.824
H17,-1.477,2.929,1.334,0.422,-0.495,-0.215
H18,-0.412,0.355,2.454,-0.691,0.675,-1.531
H19,-1.904,0.454,1.450,-0.213,-0.044,-0.149

COC(=O)/C=C\C=C\Cc1ccccc1

Energy above the relaxed shape: 2.768 eV

atom,x (Å),y (Å),z (Å),Fx (eV/Å),Fy (eV/Å),Fz (eV/Å)
C1,2.012,2.711,4.848,2.431,1.758,-3.545
O2,0.874,2.003,4.507,-1.217,1.848,4.194
C3,0.952,1.307,3.459,-3.430,-1.770,-2.527
O4,1.881,1.318,2.737,2.299,-0.638,-1.895
C5,-0.410,0.623,3.198,0.524,5.836,9.724
C6,-0.732,-0.161,2.319,0.180,-5.054,-9.144
C7,0.124,-0.464,1.059,-3.052,-0.138,3.471
C8,-0.314,-1.278,0.145,0.738,-0.928,-2.501
C9,0.505,-1.639,-1.110,-3.513,-2.986,0.831
C10,-0.186,-1.208,-2.343,-1.477,2.329,-1.296
C11,-0.722,-2.084,-3.296,2.100,-2.978,0.488
C12,-1.226,-1.717,-4.509,-2.579,1.107,-2.248
C13,-1.505,-0.334,-4.722,1.129,0.368,0.618
C14,-1.050,0.643,-3.807,0.437,-2.963,2.009
C15,-0.422,0.178,-2.582,-1.128,-1.771,-3.130
H16,2.015,3.259,5.709,-1.357,0.946,2.529
H17,2.293,3.512,4.048,-0.678,-1.518,0.970
H18,2.875,2.095,4.916,0.604,-0.876,-0.180
H19,-1.237,0.821,4.099,2.419,-0.349,-2.305
H20,-1.675,-0.622,2.187,-1.002,-0.242,0.501
H21,1.062,-0.102,1.025,2.961,1.390,-0.113
H22,-1.284,-1.724,0.167,-0.592,-0.180,0.147
H23,0.485,-2.782,-1.161,0.532,1.345,0.189
H24,1.462,-1.284,-1.117,2.555,0.871,0.410
H25,-0.490,-3.194,-3.179,-0.472,1.462,0.148
H26,-1.655,-2.444,-5.327,1.180,1.232,1.986
H27,-1.998,0.019,-5.604,-0.207,-0.138,-0.466
H28,-1.252,1.684,-3.846,-0.208,0.650,-0.550
H29,-0.204,0.906,-1.891,0.826,1.387,1.686

COc1ccc(CBN)cc1

Energy above the relaxed shape: 0.154 eV

atom,x (Å),y (Å),z (Å),Fx (eV/Å),Fy (eV/Å),Fz (eV/Å)
C1,-3.752,0.286,-1.234,0.003,0.002,0.021
O2,-2.685,1.205,-1.119,0.015,-0.002,-0.002
C3,-1.457,0.687,-0.835,0.032,-0.081,0.003
C4,-1.196,-0.663,-0.636,-0.036,-0.028,0.005
C5,0.107,-1.076,-0.350,-0.041,-0.008,-0.011
C6,1.162,-0.176,-0.262,0.043,0.002,0.011
C7,2.545,-0.625,0.112,0.013,-0.016,0.025
B8,2.842,-0.626,1.667,0.005,0.001,-0.031
N9,1.863,-0.247,2.575,-0.022,0.008,0.031
C10,0.871,1.178,-0.463,-0.012,-0.045,-0.003
C11,-0.414,1.609,-0.748,0.729,-3.611,0.563
H12,-3.919,-0.246,-0.295,0.005,0.003,-0.006
H13,-3.568,-0.437,-2.030,0.003,-0.009,-0.013
H14,-4.630,0.875,-1.476,-0.011,0.006,-0.002
H15,-1.982,-1.401,-0.700,0.018,0.010,0.002
H16,0.295,-2.132,-0.197,0.008,0.003,0.000
H17,3.294,0.006,-0.377,0.000,0.003,-0.005
H18,2.733,-1.633,-0.268,0.000,0.001,-0.001
H19,3.911,-0.953,2.089,-0.002,0.000,-0.003
H20,2.006,-0.234,3.568,-0.005,0.002,-0.017
H21,0.943,0.039,2.283,0.019,-0.005,0.006
H22,1.669,1.907,-0.400,-0.004,-0.001,0.001
H23,-0.615,2.572,-0.895,-0.761,3.770,-0.577